# Computed heats of reaction (gas phase, 298.15 K, ±4 kJ/mol)

reaction	type	ΔH (kJ/mol)
CS(=O)(=O)CNS(=O)(=O)c1cccc(C#N)c1 + ClCl = CS(=O)(=O)CNS(=O)(=O)c1cc(Cl)cc(C#N)c1 + Cl	chlorination of the aromatic ring	-113.1
CS(=O)(=O)CNS(=O)(=O)c1cccc(C#N)c1 + C = C#N + Cc1cccc(S(=O)(=O)NCS(C)(=O)=O)c1	exchange of groups with methane	24.6
CS(=O)(=O)CNS(=O)(=O)c1cccc(C#N)c1 + ClCl = N#Cc1cccc(S(=O)(=O)NCS(=O)(=O)CCl)c1 + Cl	chlorination of a saturated carbon	-93.6
CS(=O)(=O)CNS(=O)(=O)c1cccc(C#N)c1 + O[N+](=O)[O-] = CS(=O)(=O)CNS(=O)(=O)c1cc(C#N)ccc1[N+](=O)[O-] + O	nitration of the aromatic ring with nitric acid	-88.6
CS(=O)(=O)CNS(=O)(=O)c1cccc(C#N)c1 + O = CS(=O)(=O)CNS(=O)(=O)c1cccc(C(N)=O)c1	addition of water to the C≡N bond	-90.0
CS(=O)(=O)CNS(=O)(=O)c1cccc(C#N)c1 + ClCl = CS(=O)(=O)CNS(=O)(=O)c1cccc(C#N)c1Cl + Cl	chlorination of the aromatic ring	-104.1
CS(=O)(=O)CNS(=O)(=O)c1cccc(C#N)c1 + ClCl = CS(=O)(=O)C(Cl)NS(=O)(=O)c1cccc(C#N)c1 + Cl	chlorination of a saturated carbon	-107.5
CS(=O)(=O)CNS(=O)(=O)c1cccc(C#N)c1 + O[N+](=O)[O-] = CS(=O)(=O)CNS(=O)(=O)c1cccc(C#N)c1[N+](=O)[O-] + O	nitration of the aromatic ring with nitric acid	-78.2
CS(=O)(=O)CNS(=O)(=O)c1cccc(C(=O)O)c1 + ClCl = CS(=O)(=O)CNS(=O)(=O)c1ccc(Cl)c(C(=O)O)c1 + Cl	chlorination of the aromatic ring	-96.9
CS(=O)(=O)CNS(=O)(=O)c1cccc(C(=O)O)c1 + ClCl = CS(=O)(=O)C(Cl)NS(=O)(=O)c1cccc(C(=O)O)c1 + Cl	chlorination of a saturated carbon	-108.9
CS(=O)(=O)CNS(=O)(=O)c1cccc(C(=O)O)c1 + ClCl = CS(=O)(=O)CNS(=O)(=O)c1cc(Cl)cc(C(=O)O)c1 + Cl	chlorination of the aromatic ring	-115.0
CS(=O)(=O)CNS(=O)(=O)c1cccc(C(=O)O)c1 + C = Cc1cccc(S(=O)(=O)NCS(C)(=O)=O)c1 + O=CO	exchange of groups with methane	34.6
CS(=O)(=O)CNS(=O)(=O)c1cccc(C(=O)O)c1 + CO = COC(=O)c1cccc(S(=O)(=O)NCS(C)(=O)=O)c1 + O	esterification with methanol	-22.3
CS(=O)(=O)CNS(=O)(=O)c1cccc(C(=O)O)c1 + ClCl = O=C(O)c1cccc(S(=O)(=O)NCS(=O)(=O)CCl)c1 + Cl	chlorination of a saturated carbon	-94.0
CS(=O)(=O)CNS(=O)(=O)c1cccc(C(=O)O)c1 + O[N+](=O)[O-] = CS(=O)(=O)CNS(=O)(=O)c1cc(C(=O)O)ccc1[N+](=O)[O-] + O	nitration of the aromatic ring with nitric acid	-92.8
CS(=O)(=O)CNS(=O)(=O)c1cccc(C(=O)O)c1 = CS(=O)(=O)CNS(=O)(=O)c1ccccc1 + O=C=O	loss of carbon dioxide	-21.5
CS(=O)(=O)CNS(=O)(=O)c1cccc(C2CC2)c1 + ClCl = O=S(=O)(CCl)CNS(=O)(=O)c1cccc(C2CC2)c1 + Cl	chlorination of a saturated carbon	-85.0
CS(=O)(=O)CNS(=O)(=O)c1cccc(C2CC2)c1 + O[N+](=O)[O-] = CS(=O)(=O)CNS(=O)(=O)c1cccc(C2CC2)c1[N+](=O)[O-] + O	nitration of the aromatic ring with nitric acid	-95.9
CS(=O)(=O)CNS(=O)(=O)c1cccc(C2CC2)c1 + ClCl = CS(=O)(=O)CNS(=O)(=O)c1cccc(C2CC2)c1Cl + Cl	chlorination of the aromatic ring	-108.2
CS(=O)(=O)CNS(=O)(=O)c1cccc(C2CC2)c1 + O[N+](=O)[O-] = CS(=O)(=O)CNS(=O)(=O)c1cc(C2CC2)cc([N+](=O)[O-])c1 + O	nitration of the aromatic ring with nitric acid	-118.3
CS(=O)(=O)CNS(=O)(=O)c1cccc(C2CC2)c1 + [H][H] = CC(C)c1cccc(S(=O)(=O)NCS(C)(=O)=O)c1	opening of the three-membered ring with hydrogen	-153.0
CS(=O)(=O)CNS(=O)(=O)c1cccc(C2CC2)c1 + ClCl = CS(=O)(=O)C(Cl)NS(=O)(=O)c1cccc(C2CC2)c1 + Cl	chlorination of a saturated carbon	-110.1
CS(=O)(=O)CNS(=O)(=O)c1cccc(C2CC2)c1 + ClCl = CS(=O)(=O)CNS(=O)(=O)c1cc(Cl)cc(C2CC2)c1 + Cl	chlorination of the aromatic ring	-119.0
CS(=O)(=O)CNS(=O)(=O)c1cccc(C2CC2)c1 + [H][H] = CCCc1cccc(S(=O)(=O)NCS(C)(=O)=O)c1	opening of the three-membered ring with hydrogen	-149.9
CS(=O)(=O)CNS(=O)(=O)c1cccc(CN)c1 + ClCl = CS(=O)(=O)CNS(=O)(=O)c1cc(Cl)cc(CN)c1 + Cl	chlorination of the aromatic ring	-115.1
CS(=O)(=O)CNS(=O)(=O)c1cccc(CN)c1 + ClCl = NCc1cccc(S(=O)(=O)NCS(=O)(=O)CCl)c1 + Cl	chlorination of a saturated carbon	-100.1
CS(=O)(=O)CNS(=O)(=O)c1cccc(CN)c1 + ClCl = CS(=O)(=O)CNS(=O)(=O)c1ccc(Cl)c(CN)c1 + Cl	chlorination of the aromatic ring	-121.4
CS(=O)(=O)CNS(=O)(=O)c1cccc(CN)c1 + O[N+](=O)[O-] = CS(=O)(=O)CNS(=O)(=O)c1cc(CN)ccc1[N+](=O)[O-] + O	nitration of the aromatic ring with nitric acid	-99.9
CS(=O)(=O)CNS(=O)(=O)c1cccc(CN)c1 + C = CN + Cc1cccc(S(=O)(=O)NCS(C)(=O)=O)c1	exchange of groups with methane	17.9
CS(=O)(=O)CNS(=O)(=O)c1cccc(CN)c1 + ClCl = CS(=O)(=O)CNS(=O)(=O)c1cccc(C(N)Cl)c1 + Cl	chlorination of a saturated carbon	-138.8
CS(=O)(=O)CNS(=O)(=O)c1cccc(CN)c1 + O[N+](=O)[O-] = CS(=O)(=O)CNS(=O)(=O)c1cccc(CN)c1[N+](=O)[O-] + O	nitration of the aromatic ring with nitric acid	-98.4
CS(=O)(=O)CNS(=O)(=O)c1cccc(CO)c1 + C = CO + Cc1cccc(S(=O)(=O)NCS(C)(=O)=O)c1	exchange of groups with methane	18.3
CS(=O)(=O)CNS(=O)(=O)c1cccc(CO)c1 + ClCl = CS(=O)(=O)C(Cl)NS(=O)(=O)c1cccc(CO)c1 + Cl	chlorination of a saturated carbon	-113.9
CS(=O)(=O)CNS(=O)(=O)c1cccc(CO)c1 = CS(=O)(=O)CNS(=O)(=O)c1cccc(C=O)c1 + [H][H]	loss of hydrogen from the alcohol	65.3
CS(=O)(=O)CNS(=O)(=O)c1cccc(CO)c1 + ClCl = CS(=O)(=O)CNS(=O)(=O)c1cc(Cl)cc(CO)c1 + Cl	chlorination of the aromatic ring	-116.0
CS(=O)(=O)CNS(=O)(=O)c1cccc(CO)c1 + ClCl = O=S(=O)(CCl)CNS(=O)(=O)c1cccc(CO)c1 + Cl	chlorination of a saturated carbon	-92.1
CS(=O)(=O)CNS(=O)(=O)c1cccc(CO)c1 + O[N+](=O)[O-] = CS(=O)(=O)CNS(=O)(=O)c1ccc([N+](=O)[O-])c(CO)c1 + O	nitration of the aromatic ring with nitric acid	-112.9
CS(=O)(=O)CNS(=O)(=O)c1cccc(CO)c1 + ClCl = CS(=O)(=O)CNS(=O)(=O)c1cc(CO)ccc1Cl + Cl	chlorination of the aromatic ring	-109.8
CS(=O)(=O)CNS(=O)(=O)c1cccc(CO)c1 + O[N+](=O)[O-] = CS(=O)(=O)CNS(=O)(=O)c1cc(CO)cc([N+](=O)[O-])c1 + O	nitration of the aromatic ring with nitric acid	-115.4
CS(=O)(=O)CNS(=O)(=O)c1cccc(O)c1 + O[N+](=O)[O-] = CS(=O)(=O)CNS(=O)(=O)c1cccc(O)c1[N+](=O)[O-] + O	nitration of the aromatic ring with nitric acid	-104.8
CS(=O)(=O)CNS(=O)(=O)c1cccc(O)c1 + ClCl = O=S(=O)(CCl)CNS(=O)(=O)c1cccc(O)c1 + Cl	chlorination of a saturated carbon	-93.6
CS(=O)(=O)CNS(=O)(=O)c1cccc(O)c1 + ClCl = CS(=O)(=O)CNS(=O)(=O)c1cccc(O)c1Cl + Cl	chlorination of the aromatic ring	-115.5
CS(=O)(=O)CNS(=O)(=O)c1cccc(O)c1 + ClCl = CS(=O)(=O)C(Cl)NS(=O)(=O)c1cccc(O)c1 + Cl	chlorination of a saturated carbon	-110.5
CS(=O)(=O)CNS(=O)(=O)c1cccc(O)c1 + O[N+](=O)[O-] = CS(=O)(=O)CNS(=O)(=O)c1cc(O)cc([N+](=O)[O-])c1 + O	nitration of the aromatic ring with nitric acid	-115.2
CS(=O)(=O)CNS(=O)(=O)c1cccc(O)c1 + ClCl = CS(=O)(=O)CNS(=O)(=O)c1ccc(Cl)c(O)c1 + Cl	chlorination of the aromatic ring	-124.3
CS(=O)(=O)CNS(=O)(=O)c1cccc(S)c1 + O[N+](=O)[O-] = CS(=O)(=O)CNS(=O)(=O)c1cc(S)ccc1[N+](=O)[O-] + O	nitration of the aromatic ring with nitric acid	-98.7
CS(=O)(=O)CNS(=O)(=O)c1cccc(S)c1 + ClCl = O=S(=O)(CCl)CNS(=O)(=O)c1cccc(S)c1 + Cl	chlorination of a saturated carbon	-94.4
CS(=O)(=O)CNS(=O)(=O)c1cccc(S)c1 + ClCl = CS(=O)(=O)CNS(=O)(=O)c1cccc(S)c1Cl + Cl	chlorination of the aromatic ring	-109.1
CS(=O)(=O)CNS(=O)(=O)c1cccc(S)c1 + O[N+](=O)[O-] = CS(=O)(=O)CNS(=O)(=O)c1cccc(S)c1[N+](=O)[O-] + O	nitration of the aromatic ring with nitric acid	-93.4
CS(=O)(=O)CNS(=O)(=O)c1cccc(S)c1 + ClCl = CS(=O)(=O)CNS(=O)(=O)c1ccc(Cl)c(S)c1 + Cl	chlorination of the aromatic ring	-119.4
CS(=O)(=O)CNS(=O)(=O)c1cccc(S)c1 + ClCl = CS(=O)(=O)C(Cl)NS(=O)(=O)c1cccc(S)c1 + Cl	chlorination of a saturated carbon	-109.6
CS(=O)(=O)CNS(=O)(=O)c1cccc([N+](=O)[O-])c1 + O[N+](=O)[O-] = CS(=O)(=O)CNS(=O)(=O)c1cccc([N+](=O)[O-])c1[N+](=O)[O-] + O	nitration of the aromatic ring with nitric acid	-65.1
CS(=O)(=O)CNS(=O)(=O)c1cccc([N+](=O)[O-])c1 + O[N+](=O)[O-] = CS(=O)(=O)CNS(=O)(=O)c1cc([N+](=O)[O-])ccc1[N+](=O)[O-] + O	nitration of the aromatic ring with nitric acid	-92.2
CS(=O)(=O)CNS(=O)(=O)c1cccc([N+](=O)[O-])c1 + ClCl = CS(=O)(=O)CNS(=O)(=O)c1cccc([N+](=O)[O-])c1Cl + Cl	chlorination of the aromatic ring	-80.8
CS(=O)(=O)CNS(=O)(=O)c1cccc([N+](=O)[O-])c1 + ClCl = CS(=O)(=O)CNS(=O)(=O)c1ccc(Cl)c([N+](=O)[O-])c1 + Cl	chlorination of the aromatic ring	-90.8
CS(=O)(=O)CNS(=O)(=O)c1cccc([N+](=O)[O-])c1 + 3 [H][H] = CS(=O)(=O)CNS(=O)(=O)c1cccc(N)c1 + 2 O	reduction of the nitro group with hydrogen	-473.0
CS(=O)(=O)CNS(=O)(=O)c1cccc([N+](=O)[O-])c1 + ClCl = O=[N+]([O-])c1cccc(S(=O)(=O)NCS(=O)(=O)CCl)c1 + Cl	chlorination of a saturated carbon	-93.3
CS(=O)(=O)CNS(=O)(=O)c1cccc([N+](=O)[O-])c1 + ClCl = CS(=O)(=O)C(Cl)NS(=O)(=O)c1cccc([N+](=O)[O-])c1 + Cl	chlorination of a saturated carbon	-109.3
CS(=O)(=O)c1cccc(S(=O)(=O)NCC(=O)O)c1 = CNS(=O)(=O)c1cccc(S(C)(=O)=O)c1 + O=C=O	loss of carbon dioxide	-23.7
CS(=O)(=O)c1cccc(S(=O)(=O)NCC(=O)O)c1 + CO = COC(=O)CNS(=O)(=O)c1cccc(S(C)(=O)=O)c1 + O	esterification with methanol	-21.3
CS(=O)(=O)c1cccc(S(=O)(=O)NCC(=O)O)c1 + O[N+](=O)[O-] = CS(=O)(=O)c1cc([N+](=O)[O-])cc(S(=O)(=O)NCC(=O)O)c1 + O	nitration of the aromatic ring with nitric acid	-99.9
CS(=O)(=O)c1cccc(S(=O)(=O)NCC(=O)O)c1 + ClCl = CS(=O)(=O)c1cccc(S(=O)(=O)NC(Cl)C(=O)O)c1 + Cl	chlorination of a saturated carbon	-108.4
CS(=O)(=O)c1cccc(S(=O)(=O)NCC(=O)O)c1 + O[N+](=O)[O-] = CS(=O)(=O)c1cc(S(=O)(=O)NCC(=O)O)ccc1[N+](=O)[O-] + O	nitration of the aromatic ring with nitric acid	-85.1
CS(=O)(=O)c1cccc(S(=O)(=O)NCC(=O)O)c1 + ClCl = O=C(O)CNS(=O)(=O)c1cccc(S(=O)(=O)CCl)c1 + Cl	chlorination of a saturated carbon	-86.9
CS(=O)(=O)c1cccc(S(=O)(=O)NCC(=O)O)c1 + CN = CNC(=O)CNS(=O)(=O)c1cccc(S(C)(=O)=O)c1 + O	condensation of the acid with methylamine	-48.1
CS(=O)(=O)c1cccc(S(=O)(=O)NCC(=O)O)c1 + C = CCNS(=O)(=O)c1cccc(S(C)(=O)=O)c1 + O=CO	exchange of groups with methane	37.3
CS(=O)(=O)c1cccc(S(=O)(=O)NCC2CC2)c1 + ClCl = CS(=O)(=O)c1cccc(S(=O)(=O)NC(Cl)C2CC2)c1 + Cl	chlorination of a saturated carbon	-128.1
CS(=O)(=O)c1cccc(S(=O)(=O)NCC2CC2)c1 + ClCl = CS(=O)(=O)c1cc(Cl)cc(S(=O)(=O)NCC2CC2)c1 + Cl	chlorination of the aromatic ring	-114.5
CS(=O)(=O)c1cccc(S(=O)(=O)NCC2CC2)c1 + ClCl = O=S(=O)(CCl)c1cccc(S(=O)(=O)NCC2CC2)c1 + Cl	chlorination of a saturated carbon	-92.8
CS(=O)(=O)c1cccc(S(=O)(=O)NCC2CC2)c1 + C = CC1CC1 + CNS(=O)(=O)c1cccc(S(C)(=O)=O)c1	exchange of groups with methane	22.9
CS(=O)(=O)c1cccc(S(=O)(=O)NCC2CC2)c1 + [H][H] = CCCCNS(=O)(=O)c1cccc(S(C)(=O)=O)c1	opening of the three-membered ring with hydrogen	-149.1
CS(=O)(=O)c1cccc(S(=O)(=O)NCC2CC2)c1 + [H][H] = CC(C)CNS(=O)(=O)c1cccc(S(C)(=O)=O)c1	opening of the three-membered ring with hydrogen	-157.3
CS(=O)(=O)c1cccc(S(=O)(=O)NCC2CC2)c1 + O[N+](=O)[O-] = CS(=O)(=O)c1cc([N+](=O)[O-])cc(S(=O)(=O)NCC2CC2)c1 + O	nitration of the aromatic ring with nitric acid	-107.6
CS(=O)(=O)c1cccc(S(=O)(=O)NCC2CC2)c1 + ClCl = CS(=O)(=O)c1cc(S(=O)(=O)NCC2CC2)ccc1Cl + Cl	chlorination of the aromatic ring	-104.6
CS(=O)(=O)c1cccc(S(=O)(=O)NCCO)c1 + ClCl = CS(=O)(=O)c1cc(S(=O)(=O)NCCO)ccc1Cl + Cl	chlorination of the aromatic ring	-102.9
CS(=O)(=O)c1cccc(S(=O)(=O)NCCO)c1 + C = CCNS(=O)(=O)c1cccc(S(C)(=O)=O)c1 + CO	exchange of groups with methane	29.2
CS(=O)(=O)c1cccc(S(=O)(=O)NCCO)c1 = CS(=O)(=O)c1cccc(S(=O)(=O)NCC=O)c1 + [H][H]	loss of hydrogen from the alcohol	77.9
CS(=O)(=O)c1cccc(S(=O)(=O)NCCO)c1 + C = CCO + CNS(=O)(=O)c1cccc(S(C)(=O)=O)c1	exchange of groups with methane	24.5
CS(=O)(=O)c1cccc(S(=O)(=O)NCCO)c1 + ClCl = CS(=O)(=O)c1cccc(S(=O)(=O)NCCO)c1Cl + Cl	chlorination of the aromatic ring	-84.0
CS(=O)(=O)c1cccc(S(=O)(=O)NCCO)c1 + ClCl = O=S(=O)(CCl)c1cccc(S(=O)(=O)NCCO)c1 + Cl	chlorination of a saturated carbon	-100.3
CS(=O)(=O)c1cccc(S(=O)(=O)NCCO)c1 + ClCl = CS(=O)(=O)c1cccc(S(=O)(=O)NCC(O)Cl)c1 + Cl	chlorination of a saturated carbon	-141.9
CS(=O)(=O)c1cccc(S(=O)(=O)NCCO)c1 + O[N+](=O)[O-] = CS(=O)(=O)c1ccc([N+](=O)[O-])c(S(=O)(=O)NCCO)c1 + O	nitration of the aromatic ring with nitric acid	-90.4
CS(=O)(=O)c1cccc(S(=O)(=O)NC[N+](=O)[O-])c1 + 3 [H][H] = CS(=O)(=O)c1cccc(S(=O)(=O)NCN)c1 + 2 O	reduction of the nitro group with hydrogen	-441.3
CS(=O)(=O)c1cccc(S(=O)(=O)NC[N+](=O)[O-])c1 + O[N+](=O)[O-] = CS(=O)(=O)c1cc([N+](=O)[O-])cc(S(=O)(=O)NC[N+](=O)[O-])c1 + O	nitration of the aromatic ring with nitric acid	-112.2
CS(=O)(=O)c1cccc(S(=O)(=O)NC[N+](=O)[O-])c1 + ClCl = CS(=O)(=O)c1cccc(S(=O)(=O)NC(Cl)[N+](=O)[O-])c1 + Cl	chlorination of a saturated carbon	-87.5
CS(=O)(=O)c1cccc(S(=O)(=O)NC[N+](=O)[O-])c1 + ClCl = CS(=O)(=O)c1cccc(S(=O)(=O)NC[N+](=O)[O-])c1Cl + Cl	chlorination of the aromatic ring	-95.4
CS(=O)(=O)c1cccc(S(=O)(=O)NC[N+](=O)[O-])c1 + ClCl = O=[N+]([O-])CNS(=O)(=O)c1cccc(S(=O)(=O)CCl)c1 + Cl	chlorination of a saturated carbon	-93.9
CS(=O)(=O)c1cccc(S(=O)(=O)NC[N+](=O)[O-])c1 + O[N+](=O)[O-] = CS(=O)(=O)c1ccc([N+](=O)[O-])c(S(=O)(=O)NC[N+](=O)[O-])c1 + O	nitration of the aromatic ring with nitric acid	-97.5
CS(=O)(=O)c1cccc(S(=O)(=O)NC[N+](=O)[O-])c1 + ClCl = CS(=O)(=O)c1ccc(Cl)c(S(=O)(=O)NC[N+](=O)[O-])c1 + Cl	chlorination of the aromatic ring	-109.3